Relaxed molecules, calculated positions (Å). Atoms in no particular order

atom,x (Å),y (Å),z (Å)
H1,0.509,1.916,-1.246
N2,-2.825,-0.985,1.244
H3,2.599,-1.116,2.214
H4,2.079,1.730,3.240
H5,-2.101,1.419,-0.650
C6,-2.612,-0.364,0.291
H7,-3.141,0.345,-1.599
H8,1.333,0.207,3.762
H9,3.468,0.327,1.652
N10,0.157,-0.110,-0.788
H11,-0.859,0.395,-2.513
H12,1.566,2.470,0.889
C13,-2.287,0.381,-0.924
H14,-1.343,-2.345,-1.209
C15,0.596,1.173,-0.465
N16,1.341,0.470,1.695
C17,-1.032,-0.203,-1.617
C18,-1.373,-2.030,-3.283
C19,1.176,1.473,0.703
H20,0.314,1.524,3.172
H21,-1.290,-1.332,-4.106
C22,2.572,-0.291,1.503
H23,2.596,-0.696,0.493
C24,1.267,1.017,3.038
H25,0.102,-0.679,0.052
H26,-1.548,-3.068,-3.529
C27,-1.258,-1.629,-2.020

SMILES: C=C[C@@H](CC#N)N/C=C\N(C)C

---

atom,x (Å),y (Å),z (Å)
H1,0.039,1.868,-0.453
H2,1.985,-0.467,-0.179
O3,2.952,2.568,0.178
C4,-2.043,0.333,-1.100
H5,-0.984,-0.106,0.695
H6,1.250,-0.335,3.435
O7,3.284,1.133,-1.508
C8,-0.804,-0.090,-0.382
C9,2.689,1.526,-0.362
H10,0.571,0.818,-1.764
H11,-4.088,0.842,-1.065
H12,1.583,-1.436,1.984
H13,-1.576,-3.729,-0.377
S14,-0.344,-1.783,-0.880
H15,1.276,1.618,1.970
H16,-1.949,0.450,-2.174
C17,-3.216,0.541,-0.502
C18,0.357,0.850,-0.693
C19,1.421,-0.439,2.373
H20,-3.329,0.420,0.567
C21,1.435,0.624,1.571
H22,-1.682,-2.569,0.960
C23,-1.706,-2.680,-0.122
H24,-2.660,-2.330,-0.511
H25,3.897,1.839,-1.750
C26,1.647,0.533,0.091

SMILES: C=C[C@H](C[C@H](C=C)C(=O)O)SC

---

atom,x (Å),y (Å),z (Å)
S1,0.081,1.514,1.701
C2,0.221,-0.522,-0.008
H3,0.969,0.187,-2.397
N4,0.513,-1.631,-3.324
H5,-0.112,0.490,3.812
C6,0.736,-0.005,1.072
C7,-0.329,-0.963,-1.106
H8,-1.621,0.360,2.845
O9,-0.865,2.021,0.756
C10,0.115,-0.477,-2.448
H11,-1.133,-1.684,-1.067
H12,-0.704,0.006,-2.979
O13,1.508,-1.488,-4.013
H14,-1.167,1.914,3.608
O15,-0.206,-2.617,-3.304
O16,1.200,2.302,2.117
H17,1.591,-0.411,1.595
C18,-0.797,1.003,3.142

SMILES: CS(=O)(=O)C=C=CC[N+](=O)[O-]